# Computed reaction enthalpies from bond strengths (isolated molecules, 298.15 K, bond dissociation enthalpies in kcal/mol, ±0.5 kcal/mol)

CC#CCC(CO)c1cccs1 + hydrogen peroxide (OO) -> CC#CO + OCC(CO)c1cccs1: ΔH -40.3 kcal/mol
  broken: C-C in CC#CCC(CO)c1cccs1 124.4, O-O in hydrogen peroxide (OO) 50.1
  formed: C-O in CC#CO 120.5, C-O in OCC(CO)c1cccs1 94.3

CC(=O)CC(C)CO + ammonia (N) -> CC(CO)CC(N)=O + methane (C): ΔH -12.3 kcal/mol
  broken: C-C in CC(=O)CC(C)CO 85.6, N-H in ammonia (N) 107.2
  formed: C-N in CC(CO)CC(N)=O 100.4, C-H in methane (C) 104.7

CC(=O)CC(O)CO + hydrogen ([H][H]) -> CC(=O)CCO + methanol (CO): ΔH -1.0 kcal/mol
  broken: C-C in CC(=O)CC(O)CO 85.5, H-H in hydrogen ([H][H]) 104.1
  formed: C-H in CC(=O)CCO 94.6, C-H in methanol (CO) 96.0

CC(=O)CCC([SiH3])CO + chloromethane (CCl) -> methane (C) + CC(=O)C(Cl)CC([SiH3])CO: ΔH -3.1 kcal/mol
  broken: H-C in CC(=O)CCC([SiH3])CO 90.5, C-Cl in chloromethane (CCl) 83.6
  formed: H-C in methane (C) 104.7, C-Cl in CC(=O)C(Cl)CC([SiH3])CO 72.5

CC(=O)NCC(C)CO + hydrogen peroxide (OO) -> CC(=O)NCC(C)O + OCO: ΔH -56.1 kcal/mol
  broken: C-C in CC(=O)NCC(C)CO 90.6, O-O in hydrogen peroxide (OO) 50.1
  formed: C-O in CC(=O)NCC(C)O 98.1, C-O in OCO 98.7